Vibrations, calculated (gas phase, harmonic)

O=C(Nc1cc[nH]c1)c1cnccc1CCCO, C13H15N3O2

Harmonic vibrations (cm^-1): 31, 47, 56, 74, 85, 105, 121, 150, 194, 217, 235, 264, 297, 344, 359, 388, 405, 463, 472, 481, 516, 532, 552, 620, 631, 649, 689, 698, 735, 751, 774, 789, 796, 842, 846, 862, 901, 903, 913, 943, 959, 989, 1003, 1047, 1076, 1085, 1089, 1103, 1121, 1147, 1166, 1170, 1203, 1244, 1252, 1262, 1274, 1299, 1312, 1320, 1333, 1344, 1375, 1398, 1428, 1438, 1454, 1485, 1487, 1507, 1512, 1528, 1530, 1595, 1607, 1628, 1635, 1709, 3010, 3041, 3052, 3058, 3091, 3118, 3156, 3173, 3191, 3248, 3281, 3318, 3643, 3699, 3756
Zero-point energy: 169.7 kcal/mol
Entropy at 298.15 K (vibrations below 60 cm^-1 counted as 60): 539.6 J/(mol K)
Rotational constants (GHz): 0.567, 0.280, 0.194

O=C(Nc1cc[nH]c1NO)c1[nH]cnc1B(O)O, C8H10BN5O4

Harmonic vibrations (cm^-1): 38, 53, 61, 79, 118, 123, 149, 159, 169, 181, 214, 244, 293, 322, 350, 378, 417, 435, 475, 492, 528, 561, 604, 616, 629, 639, 664, 671, 677, 710, 730, 745, 766, 784, 796, 839, 860, 870, 888, 931, 955, 994, 1030, 1066, 1081, 1084, 1110, 1129, 1187, 1192, 1200, 1268, 1288, 1346, 1370, 1380, 1398, 1450, 1458, 1463, 1473, 1492, 1524, 1534, 1547, 1592, 1678, 1732, 3264, 3271, 3295, 3532, 3583, 3643, 3687, 3739, 3803, 3836
Zero-point energy: 131.4 kcal/mol
Entropy at 298.15 K (vibrations below 60 cm^-1 counted as 60): 536.1 J/(mol K)
Rotational constants (GHz): 0.694, 0.296, 0.214

O=C(Nc1cc[nH]n1)c1cc(S)cc2[nH]cnc12, C11H9N5OS

Harmonic vibrations (cm^-1): 33, 48, 77, 78, 90, 125, 144, 181, 205, 247, 287, 320, 347, 374, 374, 402, 466, 468, 496, 505, 609, 622, 649, 654, 711, 722, 732, 767, 781, 782, 799, 838, 855, 874, 875, 922, 923, 943, 945, 950, 998, 1048, 1068, 1107, 1110, 1116, 1197, 1222, 1242, 1270, 1298, 1319, 1340, 1360, 1398, 1407, 1456, 1499, 1522, 1530, 1541, 1547, 1626, 1643, 1664, 1732, 2722, 3192, 3200, 3260, 3270, 3316, 3460, 3678, 3702
Zero-point energy: 123.3 kcal/mol
Entropy at 298.15 K (vibrations below 60 cm^-1 counted as 60): 518.9 J/(mol K)
Rotational constants (GHz): 0.746, 0.208, 0.163

O=C(Nc1cc[nH]n1)c1ccccn1, C9H8N4O

Harmonic vibrations (cm^-1): 47, 53, 92, 95, 169, 219, 303, 343, 366, 410, 455, 473, 485, 628, 653, 679, 688, 703, 718, 762, 775, 779, 830, 875, 912, 926, 944, 989, 999, 1016, 1022, 1060, 1064, 1109, 1112, 1157, 1166, 1216, 1265, 1305, 1314, 1324, 1401, 1469, 1497, 1503, 1525, 1539, 1619, 1627, 1643, 1748, 3182, 3198, 3215, 3227, 3272, 3314, 3575, 3700
Zero-point energy: 105.4 kcal/mol
Entropy at 298.15 K (vibrations below 60 cm^-1 counted as 60): 439.0 J/(mol K)
Rotational constants (GHz): 2.423, 0.335, 0.294